**Isomers of C18H19NOS (computed, isolated molecules, 298.15 K, ±0.013 eV)**

isomer: enthalpy above the lowest of these (eV)
- C(=C\N1CCc2ccccc2SC1)/COc1ccccc1: 0.000
- C(=C/N1CCc2ccccc2SC1)/COc1ccccc1: 0.145